## Geometry (computed, isolated molecules, Å, at the energy minimum)

### O[C@@H](C[SiH3])C(F)F, C3H8F2OSi

Rotational constants (GHz): 4.351, 1.092, 0.917

15
O[C@@H](C[SiH3])C(F)F C3H8F2OSi
H 0.49 -2.42 -1.24
H -0.56 -3.27 0.75
H 1.62 -2.28 0.88
H -0.36 2.19 1.00
H -1.59 -0.64 0.24
Si 0.31 -2.20 0.21
O 1.47 0.57 -0.13
C -0.53 -0.54 0.48
C -0.50 1.91 -0.04
H -0.13 0.37 -1.44
C 0.08 0.55 -0.38
F -1.82 1.95 -0.34
H -0.45 -0.27 1.53
F 0.11 2.85 -0.82
H 1.87 1.23 -0.70

### O[C@@H](Cc1ccc(C(F)(F)F)cc1)[C@@H]1CO1, C11H11F3O2

Rotational constants (GHz): 1.331, 0.213, 0.203

27
O[C@@H](Cc1ccc(C(F)(F)F)cc1)[C@@H]1CO1 C11H11F3O2
F 0.15 -3.03 3.70
H -0.58 2.25 -0.81
C -0.63 -0.47 -0.48
H 0.75 2.18 -3.26
H 1.13 -1.65 -0.78
F -1.80 -3.69 3.06
C -1.03 -2.60 3.22
C 2.42 2.76 -1.25
H -2.64 -0.66 2.25
C 1.47 1.69 -0.98
H 3.25 2.90 -0.58
C -0.48 0.31 -1.76
C -1.82 -0.88 1.59
H -1.45 0.41 -2.26
O 0.01 2.48 -2.72
H 0.19 -0.20 -2.44
C 0.06 1.73 -1.53
C 0.31 -1.43 -0.11
H -2.43 0.55 0.11
C 0.19 -2.12 1.09
H 0.92 -2.87 1.36
O 2.47 1.53 -2.00
F -1.60 -1.86 4.18
H 1.62 1.07 -0.11
H 2.10 3.62 -1.82
C -1.69 -0.20 0.38
C -0.87 -1.84 1.94

### O[C@@H](Cc1ccc(Cl)cc1)C(F)F, C9H9ClF2O

Rotational constants (GHz): 1.437, 0.323, 0.306

22
O[C@@H](Cc1ccc(Cl)cc1)C(F)F C9H9ClF2O
F 0.41 -2.03 -2.16
H 1.50 2.88 -1.51
C -0.34 0.95 1.28
C 0.50 2.00 1.61
H -2.35 -0.55 0.16
Cl 2.21 4.00 1.00
H 0.65 2.29 2.63
C 0.14 1.28 -1.05
H -0.27 -2.98 1.42
H -1.69 -0.54 -1.47
H 1.29 -1.40 -0.48
H -0.00 1.00 -2.09
C -0.81 -1.96 -0.14
C 0.54 -2.12 -0.81
C -1.43 -0.59 -0.41
H -0.85 0.40 2.06
C 1.16 2.69 0.59
O -0.66 -2.11 1.25
F 1.02 -3.37 -0.53
H -1.46 -2.73 -0.56
C 0.98 2.33 -0.74
C -0.53 0.57 -0.05

### O[C@@H](Cc1ccc(F)cc1)[C@@H]1CO1, C10H11FO2

Rotational constants (GHz): 1.854, 0.384, 0.353

24
O[C@@H](Cc1ccc(F)cc1)[C@@H]1CO1 C10H11FO2
H 1.83 -1.25 -1.44
O 0.04 2.57 -1.74
C 1.38 -2.77 -0.01
C 0.49 -0.70 1.62
C -0.12 1.30 -1.16
H 1.72 -3.59 -0.62
H 0.93 1.72 0.66
H -2.50 2.62 -1.80
C 1.43 -1.46 -0.45
C 0.99 -0.40 0.35
H -3.61 1.63 -0.71
C 1.01 1.01 -0.17
O -1.85 2.39 0.22
C -1.47 1.19 -0.48
C 0.88 -3.02 1.25
F 0.83 -4.29 1.69
C -2.61 1.98 -0.94
H 1.95 1.21 -0.69
H -1.65 0.28 0.07
H -0.24 3.21 -1.08
H -0.08 0.57 -1.97
H 0.15 0.10 2.26
H 0.06 -2.25 3.07
C 0.43 -2.01 2.08

### O[C@@H](Cc1ccc(F)cc1)c1ccccc1, C14H13FO

Rotational constants (GHz): 0.839, 0.362, 0.285

29
O[C@@H](Cc1ccc(F)cc1)c1ccccc1 C14H13FO
F 1.92 3.17 3.00
H 0.13 -2.29 -2.91
C 2.52 2.26 0.92
O 0.17 -1.33 -2.97
C 0.38 0.70 -1.81
C -0.48 -1.35 -0.63
H -0.52 -2.32 2.62
C -0.02 -1.66 0.65
C 1.55 2.59 1.84
C 0.21 2.35 1.62
H -0.52 2.62 2.37
H 2.87 1.41 -1.01
H -2.21 -1.24 -1.90
C 0.46 -0.82 -1.68
H 1.04 -1.55 0.87
H 3.56 2.48 1.13
C -2.72 -1.91 0.08
C 0.78 1.40 -0.54
H 1.48 -1.09 -1.39
H -1.21 1.54 0.24
C -1.85 -1.48 -0.90
H -3.78 -2.01 -0.14
C -0.90 -2.09 1.64
C 2.12 1.67 -0.28
H -2.94 -2.55 2.12
H 1.03 1.00 -2.63
C -2.25 -2.21 1.36
C -0.17 1.75 0.42
H -0.65 0.96 -2.08

### O[C@@H](Cc1ccccc1)C1CC1, C11H14O

Rotational constants (GHz): 1.673, 0.611, 0.534

26
O[C@@H](Cc1ccccc1)C1CC1 C11H14O
H -1.58 0.47 -1.95
H 2.97 1.99 2.52
O -1.43 -2.27 -1.72
C -1.81 0.92 0.20
H -3.79 0.69 -0.80
H 1.43 -1.83 1.35
H -2.39 -2.23 -1.69
C -0.93 -1.29 -0.82
H 2.36 2.90 0.30
H -1.04 -1.63 0.21
C 2.50 1.36 1.78
H 1.28 1.45 -1.38
C 1.63 -0.79 1.12
C -3.01 0.15 -0.29
H -1.35 0.61 1.13
C 2.16 1.87 0.53
H 2.50 -0.39 3.03
H -3.35 -0.68 0.32
C 1.28 -0.29 -0.13
C 0.56 -1.16 -1.13
C -1.67 0.01 -0.98
H 0.99 -2.17 -1.12
C 2.23 0.02 2.07
H 0.68 -0.76 -2.14
C 1.55 1.05 -0.42
H -1.78 1.99 0.02